Reaction energies, computed (isolated molecules, 298.15 K, from a machine-learned potential, ±2 kJ/mol)

{"reaction": "CS(=O)C=S + ClCl (chlorine) = O=S(C=S)CCl + Cl (hydrogen chloride)", "type": "chlorination of a saturated carbon", "heat_of_reaction_kj_per_mol": -99}